**Proton affinities, calculated (isolated molecules, 298.15 K, ±0.4 kcal/mol)**

NC1CNCCO1

ion formed: atom | proton affinity (kcal/mol)
NC1C[NH2+]CCO1: N | 223.8
[NH3+]C1CNCCO1: N | 215.9

O=COC[SiH3]

[OH+]=COC[SiH3]: O | 189.4
O=C[OH+]C[SiH3]: O | 170.2

C=CC(=N)CCCl

C=CC(=[NH2+])CCCl: N | 223.2

CC(=O)c1nnco1

CC(=O)c1[nH+]nco1: N | 201.6
CC(=O)c1n[nH+]co1: N | 199.1
CC(=[OH+])c1nnco1: O | 187.3

CCCC(N)COC

CCCC([NH3+])COC: N | 227.3

CN(C)CCCS

C[NH+](C)CCCS: N | 232.8

O=CCCC(=O)O

O=CCCC(O)=[OH+]: O | 202.8

CC#CC1COOO1

CC#CC1CO[OH+]O1: O | 168.6

NC(=S)CC1CO1

NC(=[SH+])CC1CO1: S | 212.8

COC1CN(O)CCO1

COC1C[NH+](O)CCO1: N | 218.7
C[OH+]C1CN(O)CCO1: O | 202.9
COC1CN(O)CC[OH+]1: O | 197.0

COc1nnccc1O

COc1n[nH+]ccc1O: N | 226.7
COc1[nH+]nccc1O: N | 217.5
C[OH+]c1nnccc1O: O | 178.0
COc1nnccc1[OH2+]: O | 167.0